Conformers (calculated, isolated molecules, atoms numbered as in the SMILES, hydrogens last, ±0.1 kcal/mol)

NS(=O)(=O)c1cncc(Oc2nc(C(F)(F)F)n[nH]2)c1:

| conformer | shape | ΔE (kcal/mol) |
| --- | --- | --- |
| 1 | H21-N1-S2-O3 6°; N1-S2-C5-C6 -89°; C8-C9-O10-C11 138°; C9-O10-C11-N12 -6°; N12-C13-C14-F15 59° | 0.00 |
| 2 | H21-N1-S2-O3 132°; N1-S2-C5-C6 85°; C8-C9-O10-C11 53°; C9-O10-C11-N12 4°; N12-C13-C14-F15 -178° | 1.05 |

COc1cnc(C(C)(C)C)c(C(=O)Nc2ccccn2)c1:

| conformer | shape | ΔE (kcal/mol) |
| --- | --- | --- |
| 1 | C1-O2-C3-C4 0°; N5-C6-C7-C8 139°; C6-C11-C12-O13 -65°; C11-C12-N14-C15 180°; C12-N14-C15-C16 -4° | 0.00 |
| 2 | C1-O2-C3-C4 178°; N5-C6-C7-C8 21°; C6-C11-C12-O13 -69°; C11-C12-N14-C15 -179°; C12-N14-C15-C16 -6° | 0.12 |
| 3 | C1-O2-C3-C4 179°; N5-C6-C7-C8 83°; C6-C11-C12-O13 -112°; C11-C12-N14-C15 -179°; C12-N14-C15-C16 0° | 0.75 |
| 4 | C1-O2-C3-C4 -1°; N5-C6-C7-C8 -33°; C6-C11-C12-O13 -107°; C11-C12-N14-C15 -177°; C12-N14-C15-C16 -2° | 1.15 |

CO/C(CCN)=N\CSC:

| conformer | shape | ΔE (kcal/mol) |
| --- | --- | --- |
| 1 | C1-O2-C3-C4 6°; O2-C3-C4-C5 178°; C3-C4-C5-N6 68°; C4-C5-N6-H18 -73°; C3-N7-C8-S9 81° | 0.00 |
| 2 | C1-O2-C3-C4 -12°; O2-C3-C4-C5 -178°; C3-C4-C5-N6 66°; C4-C5-N6-H18 60°; C3-N7-C8-S9 -142° | 1.20 |
| 3 | C1-O2-C3-C4 11°; O2-C3-C4-C5 96°; C3-C4-C5-N6 -60°; C4-C5-N6-H18 -171°; C3-N7-C8-S9 86° | 1.83 |
| 4 | C1-O2-C3-C4 4°; O2-C3-C4-C5 -178°; C3-C4-C5-N6 68°; C4-C5-N6-H18 -74°; C3-N7-C8-S9 -179° | 1.88 |
| 5 | C1-O2-C3-C4 16°; O2-C3-C4-C5 81°; C3-C4-C5-N6 -176°; C4-C5-N6-H18 -64°; C3-N7-C8-S9 -86° | 2.34 |

FC(F)(F)CNc1cncnn1:

| conformer | shape | ΔE (kcal/mol) |
| --- | --- | --- |
| 1 | F1-C2-C5-N6 -60°; C2-C5-N6-C7 -93°; C5-N6-C7-C8 168° | 0.00 |
| 2 | F1-C2-C5-N6 173°; C2-C5-N6-C7 167°; C5-N6-C7-C8 171° | 0.42 |
| 3 | F1-C2-C5-N6 -61°; C2-C5-N6-C7 78°; C5-N6-C7-C8 18° | 1.18 |
| 4 | F1-C2-C5-N6 62°; C2-C5-N6-C7 100°; C5-N6-C7-C8 -19° | 1.30 |

FC(F)(F)O[C@@H]1CC[C@@H]1Oc1ccccc1:

| conformer | shape | ΔE (kcal/mol) |
| --- | --- | --- |
| 1 | F1-C2-O5-C6 65°; C2-O5-C6-C7 -171°; C8-C9-O10-C11 81°; C9-O10-C11-C12 178° | 0.00 |
| 2 | F1-C2-O5-C6 176°; C2-O5-C6-C7 -99°; C8-C9-O10-C11 -177°; C9-O10-C11-C12 178° | 0.48 |
| 3 | F1-C2-O5-C6 180°; C2-O5-C6-C7 -81°; C8-C9-O10-C11 173°; C9-O10-C11-C12 11° | 0.57 |
| 4 | F1-C2-O5-C6 -61°; C2-O5-C6-C7 -82°; C8-C9-O10-C11 79°; C9-O10-C11-C12 179° | 0.75 |

FC(F)(F)O[C@@H]1CC[C@H]1Oc1ccccc1:

| conformer | shape | ΔE (kcal/mol) |
| --- | --- | --- |
| 1 | F1-C2-O5-C6 58°; C2-O5-C6-C7 -87°; C8-C9-O10-C11 -170°; C9-O10-C11-C12 -12° | 0.00 |
| 2 | F1-C2-O5-C6 -65°; C2-O5-C6-C7 -91°; C8-C9-O10-C11 -173°; C9-O10-C11-C12 -9° | 0.04 |
| 3 | F1-C2-O5-C6 56°; C2-O5-C6-C7 -87°; C8-C9-O10-C11 -77°; C9-O10-C11-C12 -178° | 0.31 |
| 4 | F1-C2-O5-C6 177°; C2-O5-C6-C7 -176°; C8-C9-O10-C11 -79°; C9-O10-C11-C12 -176° | 0.51 |
| 5 | F1-C2-O5-C6 -64°; C2-O5-C6-C7 180°; C8-C9-O10-C11 -84°; C9-O10-C11-C12 116° | 2.62 |